Calculated enthalpies of isomers (gas phase, 298.15 K, machine-learned potential, ±0.2 kcal/mol)

C12H16N4O2S:

isomer	ΔH relative to the lowest isomer listed (kcal/mol)
CC(=O)Nc1cc(C(=O)C[C@H]2C[C@H]3N[C@H]3CN2)sn1	0.0
CC(=O)Nc1cc(C(=O)C[C@H]2C[C@@H]3N[C@@H]3CN2)sn1	1.9
CC(=O)Nc1cc(C(=O)C[C@H]2C[C@@H]3N[C@H]3CN2)sn1	40.8

C10H11F4N3O4S:

isomer	ΔH relative to the lowest isomer listed (kcal/mol)
O=S(=O)(Nc1nnccc1F)[C@H]1C[C@@H]1C[C@@H](O)OC(F)(F)F	0.0
O=S(=O)(Nc1nnccc1F)[C@H]1C[C@@H]1C[C@H](O)OC(F)(F)F	3.9
O=S(=O)(Nc1nnccc1F)[C@H]1C[C@H]1C[C@@H](O)OC(F)(F)F	5.5
O=S(=O)(Nc1nnccc1F)[C@H]1C[C@H]1C[C@H](O)OC(F)(F)F	5.8

C9H12O2:

isomer	ΔH relative to the lowest isomer listed (kcal/mol)
C=C[C@H](C#CC)OC/C=C\O	0.0
C=C[C@H](C#CC)OC/C=C/O	2.8

C7H12O:

isomer	ΔH relative to the lowest isomer listed (kcal/mol)
CC(C)/C=C/[C@H]1CO1	0.0
CC(C)/C=C\[C@H]1CO1	2.2